**Conformers (computed, isolated molecules, atoms numbered as in the SMILES, hydrogens last, from a machine-learned potential, ±0.004 eV)**

Cc1nc(/C=N/O)co1:

conformer	shape	energy above the lowest (eV)
1	N3-C4-C5-N6 180°; C5-N6-O7-H14 -180°	0.000
2	N3-C4-C5-N6 0°; C5-N6-O7-H14 -180°	0.056

Cc1nc(/C=N\O)co1:

conformer	shape	energy above the lowest (eV)
1	N3-C4-C5-N6 -179°; C5-N6-O7-H14 180°	0.000
2	N3-C4-C5-N6 1°; C5-N6-O7-H14 0°; hydrogen bond O7-H···N3 1.84 Å	0.134
3	N3-C4-C5-N6 0°; C5-N6-O7-H14 -180°	0.261